# Conformers (computed, isolated molecules, atoms numbered as in the SMILES, hydrogens last, ±0.1 kcal/mol)

## O=C/C=C\C=C/S

conformer	shape	energy above the lowest (kcal/mol)
1	O1-C2-C3-C4 -180°; C3-C4-C5-C6 180°; C5-C6-S7-H13 -179°	0.00
2	O1-C2-C3-C4 -179°; C3-C4-C5-C6 174°; C5-C6-S7-H13 -8°	0.82
3	O1-C2-C3-C4 176°; C3-C4-C5-C6 -57°; C5-C6-S7-H13 -4°	2.74
4	O1-C2-C3-C4 177°; C3-C4-C5-C6 -55°; C5-C6-S7-H13 -170°	3.15
5	O1-C2-C3-C4 6°; C3-C4-C5-C6 -51°; C5-C6-S7-H13 -1°	6.09

## O=C/C=C/C=C\c1ccc(C(F)(F)F)cc1

conformer	shape	energy above the lowest (kcal/mol)
1	O1-C2-C3-C4 -180°; C3-C4-C5-C6 -176°; C5-C6-C7-C8 42°; C9-C10-C11-F12 -128°	0.00
2	O1-C2-C3-C4 180°; C3-C4-C5-C6 -180°; C5-C6-C7-C8 -89°; C9-C10-C11-F12 -152°	1.58
3	O1-C2-C3-C4 -1°; C3-C4-C5-C6 -175°; C5-C6-C7-C8 39°; C9-C10-C11-F12 -151°	1.67
4	O1-C2-C3-C4 179°; C3-C4-C5-C6 35°; C5-C6-C7-C8 -136°; C9-C10-C11-F12 -83°	4.06
5	O1-C2-C3-C4 -3°; C3-C4-C5-C6 -38°; C5-C6-C7-C8 -47°; C9-C10-C11-F12 -35°	5.64

## C#C/C=C/C=C\N

conformer	shape	energy above the lowest (kcal/mol)
1	C3-C4-C5-C6 -179°; C5-C6-N7-H13 21°	0.00
2	C3-C4-C5-C6 -26°; C5-C6-N7-H13 -23°	1.40

## C#C/C=C\C=C/N

conformer	shape	energy above the lowest (kcal/mol)
1	C3-C4-C5-C6 -179°; C5-C6-N7-H13 157°	0.00
2	C3-C4-C5-C6 -37°; C5-C6-N7-H13 169°	1.66

## C=C(C)/C=C/C=C\N

conformer	shape	energy above the lowest (kcal/mol)
1	C1-C2-C4-C5 -179°; C4-C5-C6-C7 -178°; C6-C7-N8-H18 155°	0.00
2	C1-C2-C4-C5 178°; C4-C5-C6-C7 -29°; C6-C7-N8-H18 -153°	1.27
3	C1-C2-C4-C5 -178°; C4-C5-C6-C7 33°; C6-C7-N8-H18 -162°	2.96
4	C1-C2-C4-C5 -34°; C4-C5-C6-C7 177°; C6-C7-N8-H18 -23°	3.06
5	C1-C2-C4-C5 -35°; C4-C5-C6-C7 -28°; C6-C7-N8-H18 -21°	4.05

## C=C(C)/C=C\C=C\N

conformer	shape	energy above the lowest (kcal/mol)
1	C1-C2-C4-C5 -179°; C4-C5-C6-C7 180°; C6-C7-N8-H18 152°	0.00
2	C1-C2-C4-C5 -44°; C4-C5-C6-C7 179°; C6-C7-N8-H18 -150°	0.55
3	C1-C2-C4-C5 165°; C4-C5-C6-C7 -46°; C6-C7-N8-H18 147°	4.21